Bonds broken and formed, calculated (gas phase, 298.15 K, bond dissociation enthalpies in kcal/mol, from a machine-learned potential, ±0.7 kcal/mol)

CC(=O)Oc1cccc2ccc(C(C)(C)C)cc12 + ClCl (chlorine) -> Cl (hydrogen chloride) + CC(=O)Oc1ccc(Cl)c2ccc(C(C)(C)C)cc12
Broken: H-C in CC(=O)Oc1cccc2ccc(C(C)(C)C)cc12 113.6, Cl-Cl in ClCl (chlorine) 57.8
Formed: H-Cl in Cl (hydrogen chloride) 103.0, C-Cl in CC(=O)Oc1ccc(Cl)c2ccc(C(C)(C)C)cc12 97.5
ΔH = 171.4 - 200.5 = -29.1 kcal/mol

CC(=O)Oc1cc2ccc(C)cc2o1 + CCl (chloromethane) -> C (methane) + CC(=O)Oc1cc2c(Cl)cc(C)cc2o1
Broken: H-C in CC(=O)Oc1cc2ccc(C)cc2o1 113.5, C-Cl in CCl (chloromethane) 83.6
Formed: H-C in C (methane) 104.7, C-Cl in CC(=O)Oc1cc2c(Cl)cc(C)cc2o1 97.9
ΔH = 197.1 - 202.6 = -5.5 kcal/mol